Conformers, computed (gas phase, atoms numbered as in the SMILES, hydrogens last, from a machine-learned potential, ±0.1 kcal/mol)

FC(F)[C@H]1CC[C@H](C(F)(F)F)[C@H]2C[C@@H](OCc3ccc[nH]3)O[C@H]2N1

| conformer | shape | relative energy (kcal/mol) |
| --- | --- | --- |
| 1 | F1-C2-C4-C5 -55°; C6-C7-C8-F9 -58°; C13-C14-O15-C16 179°; C14-O15-C16-C17 -92°; O15-C16-C17-C18 -95°; hydrogen bond N21-H···O22 2.25 Å | 0.00 |
| 2 | F1-C2-C4-C5 53°; C6-C7-C8-F9 -75°; C13-C14-O15-C16 -176°; C14-O15-C16-C17 -131°; O15-C16-C17-C18 -124°; hydrogen bond N21-H···N24 2.18 Å | 1.23 |
| 3 | F1-C2-C4-C5 179°; C6-C7-C8-F9 62°; C13-C14-O15-C16 -54°; C14-O15-C16-C17 97°; O15-C16-C17-C18 -163°; hydrogen bond N21-H···N24 2.13 Å | 1.65 |
| 4 | F1-C2-C4-C5 177°; C6-C7-C8-F9 46°; C13-C14-O15-C16 -176°; C14-O15-C16-C17 66°; O15-C16-C17-C18 -122° | 3.83 |

FC(F)[C@H]1CC[C@](F)(Cc2nn[nH]n2)SSC1

| conformer | shape | relative energy (kcal/mol) |
| --- | --- | --- |
| 1 | F1-C2-C4-C5 177°; C6-C7-C9-C10 -68°; C7-C9-C10-N11 80° | 0.00 |
| 2 | F1-C2-C4-C5 177°; C6-C7-C9-C10 -69°; C7-C9-C10-N11 -99° | 0.91 |
| 3 | F1-C2-C4-C5 179°; C6-C7-C9-C10 55°; C7-C9-C10-N11 -83° | 1.06 |
| 4 | F1-C2-C4-C5 -65°; C6-C7-C9-C10 53°; C7-C9-C10-N11 86° | 1.71 |
| 5 | F1-C2-C4-C5 60°; C6-C7-C9-C10 56°; C7-C9-C10-N11 -89° | 1.94 |

FC(F)[C@H]1CC[C@@](F)(Cc2nn[nH]n2)SSC1

| conformer | shape | relative energy (kcal/mol) |
| --- | --- | --- |
| 1 | F1-C2-C4-C5 178°; C6-C7-C9-C10 65°; C7-C9-C10-N11 -69° | 0.00 |
| 2 | F1-C2-C4-C5 -58°; C6-C7-C9-C10 -52°; C7-C9-C10-N11 -91° | 0.05 |
| 3 | F1-C2-C4-C5 57°; C6-C7-C9-C10 -51°; C7-C9-C10-N11 80° | 0.16 |
| 4 | F1-C2-C4-C5 -67°; C6-C7-C9-C10 -70°; C7-C9-C10-N11 78° | 0.26 |
| 5 | F1-C2-C4-C5 178°; C6-C7-C9-C10 -178°; C7-C9-C10-N11 -98° | 0.51 |

FC(F)[C@H]1CC[C@H]1C[C@H](c1ccccc1)C(F)(F)F

| conformer | shape | relative energy (kcal/mol) |
| --- | --- | --- |
| 1 | F1-C2-C4-C5 70°; C6-C7-C8-C9 -68°; C7-C8-C9-C10 -65°; C8-C9-C10-C11 -58°; C8-C9-C16-F17 -62° | 0.00 |
| 2 | F1-C2-C4-C5 -47°; C6-C7-C8-C9 -76°; C7-C8-C9-C10 -64°; C8-C9-C10-C11 -55°; C8-C9-C16-F17 -61° | 0.85 |
| 3 | F1-C2-C4-C5 70°; C6-C7-C8-C9 177°; C7-C8-C9-C10 -167°; C8-C9-C10-C11 116°; C8-C9-C16-F17 171° | 1.24 |
| 4 | F1-C2-C4-C5 178°; C6-C7-C8-C9 177°; C7-C8-C9-C10 -139°; C8-C9-C10-C11 -48°; C8-C9-C16-F17 -56° | 1.72 |